Enthalpies of isomers (calculated, isolated molecules, 298.15 K):

**C14H15N5O4 (±0.04 eV)**

| isomer | relative enthalpy (eV) |
| --- | --- |
| C[C@](C[N+](=O)[O-])(NCc1cccnc1)c1ccnnc1C(=O)O | 0.890 |
| C#CN[C@H](CC)N(C)c1noc2nc(C(C)=O)nc(C(=O)O)c12 | 0.323 |
| CC(=O)N[C@H](c1cc(/N=C/c2ccccn2)c(CO)[nH]1)[N+](=O)[O-] | 0.000 |

**C6H8O5S (±0.01 eV)**

| isomer | relative enthalpy (eV) |
| --- | --- |
| CS(=O)(=O)[C@H]1COC(=O)[C@H]1C=O | 0.145 |
| CS(=O)(=O)[C@H]1COC(=O)[C@@H]1C=O | 0.000 |

**C10H16O2 (±0.01 eV)**

| isomer | relative enthalpy (eV) |
| --- | --- |
| CC(C)[C@H]1CCC=C[C@H]1C(=O)O | 0.029 |
| CC(C)[C@H]1CCC=C[C@@H]1C(=O)O | 0.000 |

**C11H8ClF3O2 (±0.012 eV)**

| isomer | relative enthalpy (eV) |
| --- | --- |
| O=C1OC[C@H](c2ccc(C(F)(F)F)cc2)[C@@H]1Cl | 0.053 |
| O=C1OC[C@H](c2ccc(C(F)(F)F)cc2)[C@H]1Cl | 0.000 |